Computed geometry (isolated molecules, Å, at the energy minimum)

40
C15H20N2OS2
O 0.756 -1.634 -1.525
H -3.469 -1.592 1.769
C 2.517 -0.255 3.122
S 4.558 -0.923 1.842
N -3.485 -0.802 1.143
H 1.783 2.424 3.060
S -1.279 0.482 -3.200
C 2.029 -0.425 -3.136
C -2.727 -0.328 -1.037
H -1.625 -0.370 2.089
H -1.801 -1.729 -2.394
H -1.028 1.795 -0.502
H -2.445 1.026 1.395
C 0.924 -0.594 -2.128
C 2.896 0.802 2.250
C -2.225 -0.035 1.244
C 0.634 0.888 0.460
C 0.984 1.983 1.135
H -3.190 0.662 -1.106
C -1.530 -0.239 -0.096
C 2.147 2.086 2.086
C 3.377 -1.311 2.998
H 1.658 0.059 -4.038
H 1.200 -0.031 0.586
H -4.694 -1.156 -0.567
C 0.021 0.615 -1.928
H 0.406 2.892 1.001
H -3.343 -2.289 -0.399
C -3.654 -1.248 -0.254
H 2.465 -1.390 -3.373
H -3.187 -0.873 -3.093
H 3.362 -2.255 3.518
C -0.518 0.826 -0.500
H 2.793 0.221 -2.699
N 3.968 0.576 1.512
C -2.330 -0.776 -2.426
H 2.839 2.848 1.726
H 1.665 -0.225 3.783
H 0.577 1.507 -2.224
H -1.033 -1.212 -0.096

Structure: CC(=O)[C@H]1SC[C@H]2CNC[C@@H]2[C@H]1/C=C/Cc1ccsn1